Tautomers, computed (gas phase, 298.15 K, ±0.6 kcal/mol)

tautomer A: tautomer B; ΔH (A to B) (kcal/mol); ΔG (A to B) (kcal/mol)
N#CCCC(=O)OC(O)=CC1CO1: N#CCCC(=O)OC(=O)CC1CO1; -13.6; -13.0
N#CCC=C(O)OC(O)=CC1CO1: N#CCCC(=O)OC(=O)CC1CO1; -35.8; -35.9
N#CCC=C(O)OC(=O)CC1CO1: N#CCCC(=O)OC(=O)CC1CO1; -17.2; -16.5
N#Cc1ccc(C=C(O)OC(=O)CC2CC2)cc1: N#Cc1ccc(CC(=O)OC(=O)CC2CC2)cc1; -13.2; -13.5
N#Cc1ccc(CC(=O)OC(O)=CC2CC2)cc1: N#Cc1ccc(CC(=O)OC(=O)CC2CC2)cc1; -17.2; -17.3
N#Cc1ccc(C=C(O)OC(O)=CC2CC2)cc1: N#Cc1ccc(CC(=O)OC(=O)CC2CC2)cc1; -37.6; -37.5
NC(O)=CC(=O)OC(=O)CC(F)(F)F: NC(=O)CC(=O)OC(=O)CC(F)(F)F; -5.6; -5.8
N=C(O)C=C(O)OC(=O)CC(F)(F)F: NC(=O)CC(=O)OC(=O)CC(F)(F)F; -20.4; -21.3
NC(O)=CC(=O)OC(O)=CC(F)(F)F: NC(=O)CC(=O)OC(=O)CC(F)(F)F; -21.8; -22.0